## Calculated electron affinities of radicals (isolated molecules, 298.15 K, ±0.6 kcal/mol)

| radical | anion | electron affinity (kcal/mol) |
| --- | --- | --- |
| COC(COc1ccccc1)=NCB([O])O | COC(COc1ccccc1)=NCB([O-])O | 71.2 |
| COC([CH]S(C)(=O)=O)=NCc1ccc(F)cc1 | COC([CH-]S(C)(=O)=O)=NCc1ccc(F)cc1 | 70.8 |
| [CH2]S(=O)(=O)CC(=NCc1ccc(F)cc1)OC | [CH2-]S(=O)(=O)CC(=NCc1ccc(F)cc1)OC | 61.6 |
| COC(C[Si](C)(C)C)=N[CH]C(=O)O | COC(C[Si](C)(C)C)=N[CH-]C(=O)O | 39.4 |
| COC(C[Si](C)(C)C)=NCC([O])=O | COC(C[Si](C)(C)C)=NCC(=O)[O-] | 87.4 |
| COC(C[Si](C)(C)C)=NC[N]C(C)=O | COC(C[Si](C)(C)C)=NC[N-]C(C)=O | 69.4 |
| [CH2]C(=O)NCN=C(C[Si](C)(C)C)OC | [CH2-]C(=O)NCN=C(C[Si](C)(C)C)OC | 41.3 |
| COC(Cc1ccc(C)cc1)=NC[NH] | COC(Cc1ccc(C)cc1)=NC[NH-] | 29.9 |